Isomers (computed, gas phase, 298.15 K)

C8H10N2O2 (±0.9 kJ/mol)

isomer: relative enthalpy (kJ/mol)
CC#C/C=N\C(=O)CNC(C)=O: 0.0
CC#C/C=N/C(=O)CNC(C)=O: 5.7

C7H13NO (±0.8 kJ/mol)

COC[C@@H]1N[C@H]1C1CC1: 0.0
COC[C@@H]1N[C@@H]1C1CC1: 5.9

C5H6N2OS (±1.7 kJ/mol)

NC(=O)c1ccc(S)[nH]1: 0.0
NC(=O)c1ccc(N)s1: 14.7
OCc1ccnc(S)n1: 72.8
N#CN1C[C@@H](S)CC1=O: 89.0
N#C[C@@H]1CC(=O)N(S)C1: 92.2

C10H8Cl2O2 (±1 kJ/mol)

O=C(Cl)/C=C/[C@@H](O)c1ccc(Cl)cc1: 0.0
O=C(Cl)/C=C\[C@@H](O)c1ccc(Cl)cc1: 6.4

C11H18FN5O4S3 (±1.4 kJ/mol)

NC[C@@H]1CC[C@]2(F)NCC[C@]12S(=O)(=O)Nc1ncc(S(N)(=O)=O)s1: 0.0
NC[C@@H]1CC[C@@]2(F)NCC[C@@]12S(=O)(=O)Nc1ncc(S(N)(=O)=O)s1: 17.7
NC[C@@H]1CC[C@]2(F)NCC[C@@]12S(=O)(=O)Nc1ncc(S(N)(=O)=O)s1: 51.0
NC[C@@H]1CC[C@@]2(F)NCC[C@]12S(=O)(=O)Nc1ncc(S(N)(=O)=O)s1: 58.0

C6H8S (±0.7 kJ/mol)

C=C/C=C/C=C/S: 0.0
C=C/C=C/C=C\S: 0.3
C=C/C=C\C=C\S: 6.1
C=C/C=C\C=C/S: 6.8

C7H10O5S (±1 kJ/mol)

C=CO[C@@H](/C=C/S(C)(=O)=O)C(=O)O: 0.0
C=CO[C@@H](/C=C\S(C)(=O)=O)C(=O)O: 4.2

C11H8F4O2 (±1.1 kJ/mol)

O=C(/C=C/[C@@H](O)F)c1ccc(C(F)(F)F)cc1: 0.0
O=C(/C=C\[C@@H](O)F)c1ccc(C(F)(F)F)cc1: 0.8